**Vibrations (calculated, gas phase, harmonic)**

O=C(N[C@H]1CC[C@H](F)CC1)c1nnc(Cl)s1, C9H11ClFN3OS:

Harmonic vibrations (cm^-1): 27, 28, 44, 71, 102, 114, 180, 186, 223, 272, 284, 296, 324, 355, 391, 436, 444, 484, 494, 521, 539, 548, 613, 619, 675, 766, 784, 803, 805, 844, 912, 922, 972, 994, 1037, 1067, 1075, 1095, 1105, 1122, 1128, 1168, 1183, 1197, 1243, 1270, 1286, 1306, 1339, 1343, 1350, 1359, 1391, 1409, 1414, 1419, 1421, 1488, 1490, 1496, 1504, 1514, 1576, 1737, 3015, 3025, 3033, 3044, 3050, 3058, 3090, 3102, 3104, 3108, 3595
Zero-point energy: 128.4 kcal/mol
Entropy at 298.15 K (vibrations below 60 cm^-1 counted as 60): 515.5 J/(mol K)
Rotational constants (GHz): 1.823, 0.135, 0.130

O=C(N[C@H]1CC[C@@H](NCN2CCCCOC2)CC1)c1ccco1, C17H27N3O3:

Harmonic vibrations (cm^-1): 14, 18, 26, 42, 50, 70, 76, 81, 91, 138, 154, 184, 199, 224, 249, 275, 295, 298, 308, 346, 355, 379, 401, 424, 434, 450, 460, 474, 482, 529, 564, 591, 605, 624, 652, 688, 755, 758, 770, 771, 795, 810, 818, 847, 852, 861, 879, 898, 898, 906, 926, 947, 952, 972, 979, 995, 1004, 1012, 1025, 1048, 1058, 1067, 1093, 1098, 1105, 1108, 1126, 1135, 1146, 1152, 1169, 1181, 1190, 1206, 1206, 1221, 1228, 1243, 1258, 1263, 1284, 1287, 1295, 1300, 1311, 1324, 1337, 1344, 1352, 1360, 1371, 1374, 1377, 1380, 1390, 1392, 1406, 1414, 1418, 1421, 1426, 1442, 1482, 1484, 1484, 1495, 1502, 1502, 1513, 1515, 1519, 1522, 1531, 1542, 1560, 1644, 1730, 2938, 2979, 2993, 3008, 3010, 3015, 3026, 3032, 3039, 3043, 3045, 3053, 3065, 3075, 3077, 3078, 3084, 3095, 3096, 3100, 3100, 3119, 3264, 3280, 3292, 3520, 3633
Zero-point energy: 276.0 kcal/mol
Entropy at 298.15 K (vibrations below 60 cm^-1 counted as 60): 642.8 J/(mol K)
Rotational constants (GHz): 0.574, 0.082, 0.079

O=C(N[C@H]1CC[C@H](NCN2CCCCOC2)CC1)c1ccco1, C17H27N3O3:

Harmonic vibrations (cm^-1): 7, 25, 27, 33, 41, 57, 75, 84, 110, 150, 158, 176, 192, 214, 231, 259, 277, 291, 334, 358, 365, 387, 406, 425, 438, 446, 462, 490, 498, 519, 554, 603, 608, 626, 667, 694, 746, 755, 771, 775, 789, 797, 829, 841, 851, 859, 879, 898, 898, 898, 912, 945, 960, 967, 974, 986, 989, 1024, 1035, 1043, 1050, 1056, 1063, 1070, 1090, 1102, 1127, 1132, 1136, 1139, 1161, 1176, 1178, 1193, 1204, 1211, 1219, 1247, 1257, 1266, 1278, 1290, 1294, 1312, 1316, 1338, 1359, 1362, 1362, 1368, 1377, 1379, 1387, 1390, 1398, 1403, 1408, 1410, 1415, 1420, 1420, 1424, 1473, 1481, 1484, 1490, 1491, 1494, 1495, 1504, 1508, 1520, 1521, 1538, 1559, 1644, 1729, 2911, 2916, 3003, 3020, 3021, 3027, 3030, 3033, 3039, 3046, 3053, 3056, 3068, 3068, 3072, 3072, 3076, 3082, 3093, 3100, 3107, 3112, 3264, 3280, 3292, 3535, 3639
Zero-point energy: 275.7 kcal/mol
Entropy at 298.15 K (vibrations below 60 cm^-1 counted as 60): 641.6 J/(mol K)
Rotational constants (GHz): 0.838, 0.077, 0.076